Reaction enthalpies from bond strengths, calculated (isolated molecules, 298.15 K, bond dissociation enthalpies in kJ/mol, machine-learned potential, ±2 kJ/mol)

NNc1[nH]cnc1O + ClCl -> NNc1[nH]c(Cl)nc1O + Cl: ΔH -113.1 kJ/mol
  broken: C-H in NNc1[nH]cnc1O 488.1, Cl-Cl in ClCl 242.0
  formed: C-Cl in NNc1[nH]c(Cl)nc1O 412.1, H-Cl in Cl 431.1